Computed enthalpies of isomers (isolated molecules, 298.15 K)

C12H16N2O6S (±0.3 kcal/mol):

{"isomer": "COc1cccc(/N=N/[C@@H]2CO[C@@H](S(=O)(=O)CCO)O2)c1", "delta_h_relative_to_the_lowest_isomer_listed_kcal_per_mol": 1.7}
{"isomer": "COc1cccc(/N=N/[C@@H]2CO[C@H](S(=O)(=O)CCO)O2)c1", "delta_h_relative_to_the_lowest_isomer_listed_kcal_per_mol": 0.0}

C9H12ClNO (±0.5 kcal/mol):

{"isomer": "NCCOCc1ccc(Cl)cc1", "delta_h_relative_to_the_lowest_isomer_listed_kcal_per_mol": 19.1}
{"isomer": "CCCc1ncc(Cl)c(O)c1C", "delta_h_relative_to_the_lowest_isomer_listed_kcal_per_mol": 0.0}
{"isomer": "CN(C)c1ccc(CO)cc1Cl", "delta_h_relative_to_the_lowest_isomer_listed_kcal_per_mol": 21.6}
{"isomer": "COC[C@@H](C)c1cnccc1Cl", "delta_h_relative_to_the_lowest_isomer_listed_kcal_per_mol": 20.8}
{"isomer": "NC[C@@H](O)Cc1ccc(Cl)cc1", "delta_h_relative_to_the_lowest_isomer_listed_kcal_per_mol": 5.5}

C10H10O3S (±0.2 kcal/mol):

{"isomer": "CC(=O)O/C=C/C(=O)Cc1cccs1", "delta_h_relative_to_the_lowest_isomer_listed_kcal_per_mol": 0.0}
{"isomer": "CC(=O)O/C=C\\C(=O)Cc1cccs1", "delta_h_relative_to_the_lowest_isomer_listed_kcal_per_mol": 0.9}

C10H22OSi (±0.2 kcal/mol):

{"isomer": "C[Si](C)(C)[C@@H]1CC[C@H](CCO)C1", "delta_h_relative_to_the_lowest_isomer_listed_kcal_per_mol": 0.2}
{"isomer": "C[Si](C)(C)[C@@H]1CC[C@@H](CCO)C1", "delta_h_relative_to_the_lowest_isomer_listed_kcal_per_mol": 0.0}

C12H10F3N (±0.3 kcal/mol):

{"isomer": "CC#CC/N=C/c1ccc(C(F)(F)F)cc1", "delta_h_relative_to_the_lowest_isomer_listed_kcal_per_mol": 0.0}
{"isomer": "CC#CC/N=C\\c1ccc(C(F)(F)F)cc1", "delta_h_relative_to_the_lowest_isomer_listed_kcal_per_mol": 4.9}

C4H2F4O2 (±0.5 kcal/mol):

{"isomer": "O=C=C(CF)OC(F)(F)F", "delta_h_relative_to_the_lowest_isomer_listed_kcal_per_mol": 33.7}
{"isomer": "O=C(F)CC(=O)C(F)(F)F", "delta_h_relative_to_the_lowest_isomer_listed_kcal_per_mol": 0.0}

C8H6ClF2NO (±0.6 kcal/mol):

{"isomer": "COC#Cc1c[nH]c(C(F)F)c1Cl", "delta_h_relative_to_the_lowest_isomer_listed_kcal_per_mol": 35.7}
{"isomer": "O[C@@H]1c2nccc(Cl)c2[C@H]1C(F)F", "delta_h_relative_to_the_lowest_isomer_listed_kcal_per_mol": 0.0}

C10H19N3 (±0.2 kcal/mol):

{"isomer": "C1C[C@@H]2CN[C@@H]3NCN[C@@H]3C[C@@H]2C1", "delta_h_relative_to_the_lowest_isomer_listed_kcal_per_mol": 0.0}
{"isomer": "C1C[C@@H]2CN[C@@H]3NCN[C@@H]3C[C@H]2C1", "delta_h_relative_to_the_lowest_isomer_listed_kcal_per_mol": 2.2}
{"isomer": "C1C[C@@H]2CN[C@@H]3NCN[C@H]3C[C@@H]2C1", "delta_h_relative_to_the_lowest_isomer_listed_kcal_per_mol": 3.7}
{"isomer": "C1C[C@@H]2CN[C@H]3NCN[C@@H]3C[C@@H]2C1", "delta_h_relative_to_the_lowest_isomer_listed_kcal_per_mol": 4.0}